# Reaction energies (computed, isolated molecules, 298.15 K, ±0.4 to 0.9 kcal/mol)

reaction	reaction enthalpy (kcal/mol)
ClCC(Cl)c1ccc(Cl)cc1 + O[N+](=O)[O-] -> O=[N+]([O-])c1cc(C(Cl)CCl)ccc1Cl + O	-22.7
ClCC(Cl)c1ccc(Cl)cc1 + C -> Cc1ccc(Cl)cc1 + ClCCCl	3.6
ClCC(Cl)c1ccc(Cl)cc1 + ClCl -> ClCC(Cl)c1ccc(Cl)c(Cl)c1 + Cl	-27.0
ClCC(Cl)c1ccc(Cl)cc1 -> ClC=Cc1ccc(Cl)cc1 + Cl	12.7
ClCCC(Cl)C1CC1 + C -> CCCCl + ClCC1CC1	6.5
ClCCC(Cl)C1CC1 -> C=CC(Cl)C1CC1 + Cl	16.7
ClCCC(Cl)C1CC1 + O -> OCCC(Cl)C1CC1 + Cl	6.2
ClCCC(Cl)C1CC1 + [H][H] -> CCCC(Cl)CCCl	-35.9
ClCCCCl + C -> 2 CCCl	2.8
ClCCCCl + C -> CCCCl + CCl	4.7
ClCCCCl + O -> OCCCCl + Cl	6.0
ClCCCCl -> C=CCCl + Cl	16.2
ClCCc1cccs1 + C -> CCc1cccs1 + CCl	4.5
ClCCc1cccs1 + ClCl -> ClCCc1sccc1Cl + Cl	-28.7
ClCCc1cccs1 + ClCl -> ClC(Cl)Cc1cccs1 + Cl	-27.0
ClCCc1cccs1 + O[N+](=O)[O-] -> O=[N+]([O-])c1ccsc1CCCl + O	-29.5
Clc1ccc(C(Cl)Cc2ccco2)cc1 -> Clc1ccc(C=Cc2ccco2)cc1 + Cl	8.6
Clc1ccc(C(Cl)Cc2ccco2)cc1 + ClCl -> Clc1ccc(C(Cl)Cc2ccc(Cl)o2)cc1 + Cl	-26.6
Clc1ccc(C(Cl)Cc2ccco2)cc1 + ClCl -> Clc1ccc(C(Cl)Cc2occc2Cl)cc1 + Cl	-27.0
Clc1ccc(C(Cl)Cc2ccco2)cc1 + C -> Cc1ccc(Cl)cc1 + ClCCc1ccco1	4.8
Clc1ccc(CC(Cl)C2CC2)cc1 + C -> CC(Cl)C1CC1 + Cc1ccc(Cl)cc1	2.9
Clc1ccc(CC(Cl)C2CC2)cc1 + ClCl -> Clc1ccc(CC(Cl)C2CC2)cc1Cl + Cl	-27.4
Clc1ccc(CC(Cl)C2CC2)cc1 + ClCl -> Clc1ccc(CC(Cl)(Cl)C2CC2)cc1 + Cl	-27.6
Clc1ccc(CC(Cl)C2CC2)cc1 + ClCl -> Clc1ccc(C(Cl)C(Cl)C2CC2)cc1 + Cl	-27.5